## Reaction enthalpies from bond strengths, calculated (gas phase, 298.15 K, bond dissociation enthalpies in kJ/mol, ±2 kJ/mol)

CC(CCC#N)N(C)C + hydrogen fluoride, F -> fluoromethane, CF + CN(C)CCCC#N: ΔH 62.9 kJ/mol
  broken: C-C in CC(CCC#N)N(C)C 341.2, F-H in hydrogen fluoride, F 570.3
  formed: C-F in fluoromethane, CF 461.5, C-H in CN(C)CCCC#N 387.1

CC(CCC(=O)O)C(=O)O + water, O -> O=C(O)O + CCC(C)C(=O)O: ΔH -1.0 kJ/mol
  broken: C-C in CC(CCC(=O)O)C(=O)O 393.2, O-H in water, O 496.4
  formed: C-O in O=C(O)O 465.2, C-H in CCC(C)C(=O)O 425.4